Reaction enthalpies from bond strengths (computed, isolated molecules, 298.15 K, bond dissociation enthalpies in kJ/mol, ±2 kJ/mol):

COCC1C=C(Br)C1 + chloromethane (CCl) -> CC1C=C(Br)C1 + COCCl; broken C-C in COCC1C=C(Br)C1 330, C-Cl in chloromethane (CCl) 350; formed C-C in CC1C=C(Br)C1 342, C-Cl in COCCl 349; ΔH 680 - 691 = -11 kJ/mol